Calculated positions (Å), relaxed molecules. Atoms in the order of the SMILES, hydrogens last

atom x y z
C1 1.769 -0.167 -0.952
C2 1.696 -0.496 0.531
C3 0.258 -0.660 1.028
C4 -0.511 0.621 0.972
C5 -1.575 0.858 0.204
N6 -2.092 -0.141 -0.659
N7 -3.091 0.186 -1.306
N8 -4.004 0.365 -1.953
H9 2.801 -0.052 -1.282
H10 1.310 -0.959 -1.546
H11 1.239 0.759 -1.174
H12 2.242 -1.420 0.731
H13 2.190 0.289 1.109
H14 0.276 -1.015 2.060
H15 -0.251 -1.419 0.433
H16 -0.173 1.440 1.596
H17 -2.083 1.814 0.206

SMILES: CCC/C=C\N=[N+]=[N-]

---

atom x y z
C1 0.620 2.329 0.508
C2 1.776 1.703 0.295
C3 1.979 0.211 0.311
C4 0.712 -0.556 0.596
O5 0.440 -0.904 1.749
N6 -0.124 -0.844 -0.425
C7 -0.037 -0.290 -1.764
C8 -1.299 -1.658 -0.139
C9 -2.440 -0.834 0.451
O10 -3.485 -0.670 -0.116
O11 -2.178 -0.296 1.645
H12 0.570 3.408 0.490
H13 -0.298 1.797 0.720
H14 2.668 2.285 0.102
H15 2.437 -0.111 -0.625
H16 2.669 -0.050 1.113
H17 0.777 0.421 -1.830
H18 0.111 -1.086 -2.494
H19 -0.962 0.235 -2.001
H20 -1.647 -2.099 -1.068
H21 -1.018 -2.441 0.563
H22 -1.270 -0.553 1.916

SMILES: C=CCC(=O)N(C)CC(=O)O

---

atom x y z
C1 1.017 0.615 -2.275
O2 0.777 -0.504 -1.428
C3 0.447 -0.280 -0.130
C4 0.852 1.025 0.491
C5 0.496 1.095 1.946
C6 -0.733 1.739 2.384
O7 0.528 2.414 2.501
N8 -0.135 -1.173 0.554
C9 -0.548 -2.360 -0.153
C10 -1.694 -2.127 -1.109
O11 -2.153 -1.051 -1.398
H12 1.242 0.199 -3.251
H13 1.865 1.207 -1.933
H14 0.128 1.240 -2.346
H15 0.367 1.853 -0.030
H16 1.929 1.165 0.366
H17 0.926 0.330 2.579
H18 -1.182 1.446 3.323
H19 -1.403 2.151 1.641
H20 -0.876 -3.114 0.564
H21 0.255 -2.813 -0.748
H22 -2.105 -3.054 -1.551

SMILES: CO/C(C[C@@H]1CO1)=N\CC=O

---

atom x y z
C1 0.580 0.975 -3.939
O2 0.495 0.020 -2.909
C3 -0.560 0.310 -2.019
C4 -0.542 -0.714 -0.899
C5 0.705 -0.624 -0.075
C6 0.773 -0.441 1.248
C7 -0.350 -0.311 2.192
C8 -0.192 -0.892 3.578
C9 -0.183 0.593 3.389
H10 0.776 1.973 -3.536
H11 -0.345 1.010 -4.524
H12 1.401 0.684 -4.587
H13 -1.517 0.275 -2.554
H14 -0.437 1.320 -1.611
H15 -1.432 -0.569 -0.287
H16 -0.618 -1.705 -1.354
H17 1.632 -0.704 -0.628
H18 1.758 -0.384 1.702
H19 -1.345 -0.358 1.777
H20 -1.059 -1.343 4.033
H21 0.746 -1.379 3.798
H22 -1.045 1.153 3.718
H23 0.761 1.110 3.486

SMILES: COCC/C=C\C1CC1